# Computed bond dissociation enthalpies (isolated molecules, 298.15 K, some bonds left out, machine-learned potential, ±0.02 eV)

## CC(C)COC(=O)CN

bond: radicals formed, bond dissociation enthalpy (eV)
- C-H: [CH2]C(C)COC(=O)CN + [H], 4.420
- N-H: CC(C)COC(=O)C[NH] + [H], 4.359
- C-O: CC(C)C[O] + NC[C]=O, 4.310
- C-H: CC(C)[CH]OC(=O)CN + [H], 4.271
- C-H: C[C](C)COC(=O)CN + [H], 4.230
- C-C: [CH3] + C[CH]COC(=O)CN, 3.867
- C-C: C[CH]C + [CH2]OC(=O)CN, 3.837
- C-C: CC(C)CO[C]=O + [CH2]N, 3.744
- C-N: [CH2]C(=O)OCC(C)C + [NH2], 3.578
- C-H: CC(C)COC(=O)[CH]N + [H], 3.507

## CC(C)COC(=O)CS

- C-H: [CH2]C(C)COC(=O)CS + [H], 4.426
- C-O: CC(C)C[O] + O=[C]CS, 4.306
- C-H: CC(C)[CH]OC(=O)CS + [H], 4.285
- C-H: C[C](C)COC(=O)CS + [H], 4.209
- C-O: [CH2]C(C)C + [O]C(=O)CS, 3.926
- C-C: [CH3] + C[CH]COC(=O)CS, 3.864
- C-C: C[CH]C + [CH2]OC(=O)CS, 3.855
- S-H: CC(C)COC(=O)C[S] + [H], 3.793
- C-C: CC(C)CO[C]=O + [CH2]S, 3.696
- C-H: CC(C)COC(=O)[CH]S + [H], 3.651
- C-S: [CH2]C(=O)OCC(C)C + [SH], 3.009